Computed enthalpies of isomers (isolated molecules, 298.15 K, from a machine-learned potential, ±1 kJ/mol):

C10H11NOS2

isomer: relative enthalpy (kJ/mol)
- C=C[C@H](S/C=C/c1cccs1)C(N)=O: 1.0
- C=C[C@H](S/C=C\c1cccs1)C(N)=O: 0.0

C9H10O3

- O/C=C/[C@H](O)Oc1ccccc1: 11.9
- O/C=C\[C@H](O)Oc1ccccc1: 0.0

C11H18N6OS

- CC(=O)Nc1[nH]nnc1/N=N\[C@H]1CC[C@H](S)C[C@@H]1C: 40.4
- CC(=O)Nc1[nH]nnc1/N=N/[C@H]1CC[C@H](S)C[C@@H]1C: 19.6
- CC(=O)Nc1[nH]nnc1/N=N/[C@H]1CC[C@@H](S)C[C@@H]1C: 12.0
- CC(=O)Nc1[nH]nnc1/N=N/[C@H]1CC[C@@H](S)C[C@H]1C: 0.0